# Conformers, computed (gas phase, atoms numbered as in the SMILES, hydrogens last, ±0.4 kJ/mol)

## CCc1cccc2c(C(=O)N[C@@H]3CCc4[nH]nnc4C3)cccc12

conformer: shape | energy above the lowest (kJ/mol)
1: C1-C2-C3-C4 101°; C7-C8-C9-O10 50°; C8-C9-N11-C12 178°; C9-N11-C12-C13 -69° | 0.00
2: C1-C2-C3-C4 -100°; C7-C8-C9-O10 -47°; C8-C9-N11-C12 -179°; C9-N11-C12-C13 -78° | 2.03
3: C1-C2-C3-C4 0°; C7-C8-C9-O10 141°; C8-C9-N11-C12 -177°; C9-N11-C12-C13 -64° | 3.80
4: C1-C2-C3-C4 -99°; C7-C8-C9-O10 131°; C8-C9-N11-C12 -179°; C9-N11-C12-C13 -77° | 5.09
5: C1-C2-C3-C4 101°; C7-C8-C9-O10 132°; C8-C9-N11-C12 -176°; C9-N11-C12-C13 -78° | 5.12

## CCc1cccc2c1[C@@H]([Si](C)(C)C)CCC2

1: C1-C2-C3-C4 -92°; C8-C9-Si10-C11 159° | 0.00
2: C1-C2-C3-C4 5°; C8-C9-Si10-C11 157° | 4.87
3: C1-C2-C3-C4 91°; C8-C9-Si10-C11 -4° | 8.28

## CCc1cccc2c1CCC[C@@H]2C(F)F

1: C1-C2-C3-C4 93°; C11-C12-C13-F14 170° | 0.00
2: C1-C2-C3-C4 4°; C11-C12-C13-F14 170° | 0.49
3: C1-C2-C3-C4 88°; C11-C12-C13-F14 57° | 2.15
4: C1-C2-C3-C4 -104°; C11-C12-C13-F14 57° | 2.65
5: C1-C2-C3-C4 5°; C11-C12-C13-F14 -74° | 5.35

## CCc1cccc2cnccc12

1: C1-C2-C3-C4 100° | 0.00
2: C1-C2-C3-C4 0° | 1.61

## CCc1cccc2ncnc(C(C)(C)C)c12

1: C1-C2-C3-C4 94°; N10-C11-C12-C13 22° | 0.00
2: C1-C2-C3-C4 45°; N10-C11-C12-C13 82° | 7.87

## CCc1cccc2nnccc12

1: C1-C2-C3-C4 -100° | 0.00
2: C1-C2-C3-C4 0° | 1.34